Electron affinities of radicals (calculated, isolated molecules, 298.15 K, ±0.6 kcal/mol):

radical: anion; electron affinity (kcal/mol)
- [CH2]C(=O)c1ccc(P(C)C)cc1: [CH2-]C(=O)c1ccc(P(C)C)cc1; 50.5
- CN([CH]S(C)=O)C=Cc1ccc(C#N)cc1: CN(C=Cc1ccc(C#N)cc1)[CH-]S(C)=O; 50.1
- [CH2]S(=O)CN(C)C=Cc1ccc(C#N)cc1: [CH2-]S(=O)CN(C)C=Cc1ccc(C#N)cc1; 53.6
- COC([O])(CCF)OC: COC([O-])(CCF)OC; 76.3
- CN(C)c1ccncc1C([O])=O: CN(C)c1ccncc1C(=O)[O-]; 82.2
- COc1coc([N]C(C)=O)n1: COc1coc([N-]C(C)=O)n1; 59.0
- [CH2]C(=O)Nc1nc(OC)co1: [CH2-]C(=O)Nc1nc(OC)co1; 48.9
- [CH2]C(=O)CC(CCNC(C)=O)C(C)C: [CH2-]C(=O)CC(CCNC(C)=O)C(C)C; 59.0
- CC(=O)[CH]C(CCNC(C)=O)C(C)C: CC(=O)[CH-]C(CCNC(C)=O)C(C)C; 57.3
- CC(=O)CC(CC[N]C(C)=O)C(C)C: CC(=O)CC(CC[N-]C(C)=O)C(C)C; 67.0
- [CH2]C(=O)NCCC(CC(C)=O)C(C)C: [CH2-]C(=O)NCCC(CC(C)=O)C(C)C; 41.2
- [NH]CCc1nnc(C(F)(F)F)s1: [NH-]CCc1nnc(C(F)(F)F)s1; 46.9
- [O]C(=O)c1ccc2cccc(O)c2c1: O=C([O-])c1ccc2cccc(O)c2c1; 87.5
- [O]c1cccc2ccc(C(=O)O)cc12: O=C(O)c1ccc2cccc([O-])c2c1; 61.5
- [CH2]C(=O)CN=CCCN: [CH2-]C(=O)CN=CCCN; 52.2
- CC(=O)[CH]N=CCCN: CC(=O)[CH-]N=CCCN; 42.2
- CC(=O)CN=CCC[NH]: CC(=O)CN=CCC[NH-]; 31.3
- [O]C(=O)CNC(=O)c1cccc(C2CC2)c1: O=C([O-])CNC(=O)c1cccc(C2CC2)c1; 94.5
- O=C(O)[CH]NC(=O)c1cccc(C2CC2)c1: O=C(O)[CH-]NC(=O)c1cccc(C2CC2)c1; 43.2
- O=C(O)C[N]C(=O)c1cccc(C2CC2)c1: O=C(O)C[N-]C(=O)c1cccc(C2CC2)c1; 89.3
- NCOC(=O)[CH]C(=O)O: NCOC(=O)[CH-]C(=O)O; 71.7
- NCOC(=O)CC([O])=O: NCOC(=O)CC(=O)[O-]; 91.8